## Reaction enthalpies from bond strengths, calculated (isolated molecules, 298.15 K, bond dissociation enthalpies in kJ/mol, ±2 kJ/mol)

CSc1nc(F)c[nH]1 + methane (C) -> dimethyl sulfide (CSC) + Fc1c[nH]cn1
Broken: S-C in CSc1nc(F)c[nH]1 386.5, C-H in methane (C) 438.0
Formed: S-C in dimethyl sulfide (CSC) 304.5, C-H in Fc1c[nH]cn1 492.9
ΔH = 824.5 - 797.4 = 27.1 kJ/mol